Reaction thermochemistry, calculated (gas phase, 298.15 K, machine-learned potential, ±2 kJ/mol)

| reaction | type | ΔH (kJ/mol) |
| --- | --- | --- |
| ClC1CSCCSC1 + hydrogen chloride (Cl) -> C1CSCCSC1 + chlorine (ClCl) | reverse of the chlorination of a saturated carbon | 129.7 |
| O=S1CCCSCC1 + water (O) -> C1CSCCSC1 + hydrogen peroxide (OO) | reverse of the oxidation of the sulfur atom with hydrogen peroxide | 212.5 |
| ClC1CSCCCS1 + hydrogen chloride (Cl) -> C1CSCCSC1 + chlorine (ClCl) | reverse of the chlorination of a saturated carbon | 118.5 |
| CCC(NC)OC -> CCC(=NC)OC + hydrogen ([H][H]) | reverse of the hydrogenation of the C=N bond | 55.6 |
| CCC(=NC)OCCl + hydrogen chloride (Cl) -> CCC(=NC)OC + chlorine (ClCl) | reverse of the chlorination of a saturated carbon | 123.2 |
| propane (CCC) + CN=COC -> CCC(=NC)OC + methane (C) | reverse of the exchange of groups with methane | -24.3 |
| CCC(=NCCl)OC + hydrogen chloride (Cl) -> CCC(=NC)OC + chlorine (ClCl) | reverse of the chlorination of a saturated carbon | 128.3 |
| CS(=O)(=O)C(=O)S + hydrogen ([H][H]) -> CS(=O)(=O)C(O)S | reverse of the loss of hydrogen from the alcohol | -67.5 |
| CS(=O)(=O)C(O)(S)Cl + hydrogen chloride (Cl) -> CS(=O)(=O)C(O)S + chlorine (ClCl) | reverse of the chlorination of a saturated carbon | 114.7 |
| O=S(=O)(CCl)C(O)S + hydrogen chloride (Cl) -> CS(=O)(=O)C(O)S + chlorine (ClCl) | reverse of the chlorination of a saturated carbon | 90.2 |